**Geometry, calculated (gas phase, Å, at the energy minimum)**

23
C9H11ClO2
H 0.1255 3.3582 -1.5442
H -0.5589 0.5104 -1.6562
H -1.5761 3.8798 -1.2728
Cl -0.0549 4.9600 0.1563
C -1.0572 -1.5380 -0.1339
C -1.2227 -2.6597 0.6751
H -1.9197 -1.0604 -0.5808
C 1.1564 -2.7418 1.0337
C 1.3185 -1.6275 0.2221
C 0.2234 1.8049 0.4722
H -0.1627 1.0300 1.1330
O -0.9303 2.4589 -0.0255
C -0.6514 3.5581 -0.8117
H 0.8509 2.5105 1.0131
H 2.0191 -3.2082 1.4884
H -0.2418 -4.1301 1.8904
C -0.1162 -3.2617 1.2595
O 1.0159 1.2787 -0.5441
H -2.2125 -3.0556 0.8523
C 0.4000 0.1935 -1.2411
H 2.3047 -1.2177 0.0483
C 0.2114 -1.0182 -0.3705
H 1.0786 -0.0244 -2.0635
SMILES: ClCOCOCc1ccccc1